Calculated bond dissociation enthalpies (isolated molecules, 298.15 K, from a machine-learned potential, ±2 kJ/mol)

**NC(=O)c1ccnc(C2CC2)c1**

| bond | radicals formed | bond dissociation enthalpy (kJ/mol) |
| --- | --- | --- |
| C-C | N[C]=O + [c]1ccnc(C2CC2)c1 | 414.1 |
| C-N | amino radical, [NH2] + O=[C]c1ccnc(C2CC2)c1 | 414.8 |
| C-H | NC(=O)c1ccnc([C]2CC2)c1 + hydrogen atom, [H] | 423.9 |
| C-H | NC(=O)c1c[c]nc(C2CC2)c1 + hydrogen atom, [H] | 448.2 |
| C-H | NC(=O)c1ccnc(C2[CH]C2)c1 + hydrogen atom, [H] | 463.2 |
| N-H | [NH]C(=O)c1ccnc(C2CC2)c1 + hydrogen atom, [H] | 464.8 |
| C-H | NC(=O)c1[c]c(C2CC2)ncc1 + hydrogen atom, [H] | 465.2 |
| C-C | NC(=O)c1c[c]ncc1 + [CH]1CC1 | 465.8 |
| C-H | NC(=O)c1[c]cnc(C2CC2)c1 + hydrogen atom, [H] | 468.7 |

**NC(=O)c1ccnc(CO)c1**

| bond | radicals formed | bond dissociation enthalpy (kJ/mol) |
| --- | --- | --- |
| C-H | NC(=O)c1ccnc([CH]O)c1 + hydrogen atom, [H] | 331.2 |
| C-O | [CH2]c1cc(C(N)=O)ccn1 + hydroxyl radical, [OH] | 353.5 |
| C-C | NC(=O)c1c[c]ncc1 + [CH2]O | 409.3 |
| C-C | N[C]=O + OCc1c[c]ccn1 | 413.9 |
| C-N | amino radical, [NH2] + O=[C]c1ccnc(CO)c1 | 416.3 |
| O-H | NC(=O)c1ccnc(C[O])c1 + hydrogen atom, [H] | 443.2 |
| C-H | NC(=O)c1c[c]nc(CO)c1 + hydrogen atom, [H] | 454.5 |
| N-H | [NH]C(=O)c1ccnc(CO)c1 + hydrogen atom, [H] | 465.3 |
| C-H | NC(=O)c1[c]c(CO)ncc1 + hydrogen atom, [H] | 466.5 |
| C-H | NC(=O)c1[c]cnc(CO)c1 + hydrogen atom, [H] | 470.1 |

**NC(=O)c1ccnc(Cc2ccccc2)c1**

| bond | radicals formed | bond dissociation enthalpy (kJ/mol) |
| --- | --- | --- |
| C-H | NC(=O)c1ccnc([CH]c2ccccc2)c1 + hydrogen atom, [H] | 343.8 |
| C-C | NC(=O)c1c[c]ncc1 + benzyl radical, [CH2]c1ccccc1 | 368.4 |
| C-C | [CH2]c1cc(C(N)=O)ccn1 + phenyl radical, [c]1ccccc1 | 386.4 |
| C-C | N[C]=O + [c]1ccnc(Cc2ccccc2)c1 | 415.3 |
| C-N | amino radical, [NH2] + O=[C]c1ccnc(Cc2ccccc2)c1 | 416.0 |
| C-H | NC(=O)c1c[c]nc(Cc2ccccc2)c1 + hydrogen atom, [H] | 450.4 |
| C-H | NC(=O)c1[c]c(Cc2ccccc2)ncc1 + hydrogen atom, [H] | 465.8 |
| N-H | [NH]C(=O)c1ccnc(Cc2ccccc2)c1 + hydrogen atom, [H] | 466.3 |
| C-H | NC(=O)c1[c]cnc(Cc2ccccc2)c1 + hydrogen atom, [H] | 469.1 |
| C-H | NC(=O)c1ccnc(Cc2[c]cccc2)c1 + hydrogen atom, [H] | 470.8 |
| C-H | NC(=O)c1ccnc(Cc2c[c]ccc2)c1 + hydrogen atom, [H] | 471.0 |
| C-H | NC(=O)c1ccnc(Cc2cc[c]cc2)c1 + hydrogen atom, [H] | 472.6 |